Computed conformers (gas phase, atoms numbered as in the SMILES, hydrogens last, machine-learned potential, ±0.1 kcal/mol)

**CC(C)(C)[C@H]1CCCS[C@@H]2S[C@@H]21**

conformer: shape, ΔE (kcal/mol)
1: C1-C2-C5-C6 69°, 0.00
2: C1-C2-C5-C6 -56°, 2.33
3: C1-C2-C5-C6 155°, 4.25
4: C1-C2-C5-C6 44°, 7.28

**CP(C)/C=C/C[S@](C)=O**

1: C1-P2-C4-C5 126°; C4-C5-C6-S7 79°; C5-C6-S7-C8 55°, 0.00
2: C1-P2-C4-C5 130°; C4-C5-C6-S7 -92°; C5-C6-S7-C8 -63°, 0.25
3: C1-P2-C4-C5 137°; C4-C5-C6-S7 -92°; C5-C6-S7-C8 -180°, 0.48
4: C1-P2-C4-C5 129°; C4-C5-C6-S7 116°; C5-C6-S7-C8 177°, 0.73
5: C1-P2-C4-C5 -172°; C4-C5-C6-S7 -116°; C5-C6-S7-C8 63°, 1.35

**CP(C)/C=C\C[S@](C)=O**

1: C1-P2-C4-C5 109°; C4-C5-C6-S7 -97°; C5-C6-S7-C8 176°, 0.00
2: C1-P2-C4-C5 -130°; C4-C5-C6-S7 -112°; C5-C6-S7-C8 63°, 0.04
3: C1-P2-C4-C5 137°; C4-C5-C6-S7 111°; C5-C6-S7-C8 176°, 1.08
4: C1-P2-C4-C5 -105°; C4-C5-C6-S7 96°; C5-C6-S7-C8 177°, 1.15

**Cc1ncc2cncc(Cc3ccccc3N(C)C)c2n1**

1: C8-C9-C10-C11 -54°; C9-C10-C11-C12 116°; C15-C16-N17-C18 -29°, 0.00
2: C8-C9-C10-C11 -91°; C9-C10-C11-C12 -90°; C15-C16-N17-C18 -96°, 0.14
3: C8-C9-C10-C11 -106°; C9-C10-C11-C12 -106°; C15-C16-N17-C18 -61°, 0.35
4: C8-C9-C10-C11 17°; C9-C10-C11-C12 -107°; C15-C16-N17-C18 -99°, 0.67

**CN(C)c1nccc(S(C)(=O)=O)n1**

1: C1-N2-C4-N5 -172°; C7-C8-S9-C10 132°, 0.00
2: C1-N2-C4-N5 -174°; C7-C8-S9-C10 129°, 0.05
3: C1-N2-C4-N5 168°; C7-C8-S9-C10 135°, 0.05

**COC(=O)c1cc(N[C@]2(P(C)C)CN2)n[nH]1**

1: C1-O2-C3-O4 0°; O2-C3-C5-C6 1°; C6-C7-N8-C9 -24°; C7-N8-C9-P10 108°; N8-C9-P10-C11 52°, 0.00
2: C1-O2-C3-O4 0°; O2-C3-C5-C6 1°; C6-C7-N8-C9 -46°; C7-N8-C9-P10 -75°; N8-C9-P10-C11 51°, 0.22
3: C1-O2-C3-O4 -1°; O2-C3-C5-C6 179°; C6-C7-N8-C9 30°; C7-N8-C9-P10 81°; N8-C9-P10-C11 -40°, 1.78
4: C1-O2-C3-O4 0°; O2-C3-C5-C6 1°; C6-C7-N8-C9 -35°; C7-N8-C9-P10 -73°; N8-C9-P10-C11 -52°, 1.82